## Conformers (calculated, isolated molecules, atoms numbered as in the SMILES, hydrogens last, machine-learned potential, ±0.1 kcal/mol)

### C=C(C)CC(=O)SCN(C)C

| conformer | shape | relative energy (kcal/mol) |
| --- | --- | --- |
| 1 | C1-C2-C4-C5 107°; C2-C4-C5-O6 82°; C4-C5-S7-C8 171°; C5-S7-C8-N9 -96°; S7-C8-N9-C10 65° | 0.00 |
| 2 | C1-C2-C4-C5 -108°; C2-C4-C5-O6 73°; C4-C5-S7-C8 178°; C5-S7-C8-N9 -97°; S7-C8-N9-C10 65° | 0.81 |
| 3 | C1-C2-C4-C5 107°; C2-C4-C5-O6 26°; C4-C5-S7-C8 -178°; C5-S7-C8-N9 -98°; S7-C8-N9-C10 -64° | 0.89 |
| 4 | C1-C2-C4-C5 -106°; C2-C4-C5-O6 -72°; C4-C5-S7-C8 -176°; C5-S7-C8-N9 -177°; S7-C8-N9-C10 66° | 2.77 |
| 5 | C1-C2-C4-C5 -117°; C2-C4-C5-O6 18°; C4-C5-S7-C8 -177°; C5-S7-C8-N9 173°; S7-C8-N9-C10 64° | 3.28 |

### C=C(C)CC(=O)SCOC(C)=O

| conformer | shape | relative energy (kcal/mol) |
| --- | --- | --- |
| 1 | C1-C2-C4-C5 109°; C2-C4-C5-O6 81°; C4-C5-S7-C8 174°; C5-S7-C8-O9 -88°; S7-C8-O9-C10 -75° | 0.00 |
| 2 | C1-C2-C4-C5 -117°; C2-C4-C5-O6 20°; C4-C5-S7-C8 -175°; C5-S7-C8-O9 89°; S7-C8-O9-C10 76° | 0.58 |
| 3 | C1-C2-C4-C5 110°; C2-C4-C5-O6 84°; C4-C5-S7-C8 176°; C5-S7-C8-O9 -82°; S7-C8-O9-C10 176° | 1.59 |
| 4 | C1-C2-C4-C5 -5°; C2-C4-C5-O6 87°; C4-C5-S7-C8 175°; C5-S7-C8-O9 -81°; S7-C8-O9-C10 179° | 2.47 |

### C=C(C)CC(=O)SCc1ccco1

| conformer | shape | relative energy (kcal/mol) |
| --- | --- | --- |
| 1 | C1-C2-C4-C5 110°; C2-C4-C5-O6 78°; C4-C5-S7-C8 175°; C5-S7-C8-C9 -82°; S7-C8-C9-C10 95° | 0.00 |
| 2 | C1-C2-C4-C5 109°; C2-C4-C5-O6 80°; C4-C5-S7-C8 180°; C5-S7-C8-C9 84°; S7-C8-C9-C10 -95° | 0.25 |
| 3 | C1-C2-C4-C5 -119°; C2-C4-C5-O6 67°; C4-C5-S7-C8 172°; C5-S7-C8-C9 -79°; S7-C8-C9-C10 93° | 0.26 |
| 4 | C1-C2-C4-C5 106°; C2-C4-C5-O6 73°; C4-C5-S7-C8 177°; C5-S7-C8-C9 178°; S7-C8-C9-C10 105° | 1.46 |
| 5 | C1-C2-C4-C5 111°; C2-C4-C5-O6 80°; C4-C5-S7-C8 177°; C5-S7-C8-C9 -175°; S7-C8-C9-C10 -106° | 1.50 |

### C=C(C)CSC(=O)CC(N)=O

| conformer | shape | relative energy (kcal/mol) |
| --- | --- | --- |
| 1 | C1-C2-C4-S5 -113°; C2-C4-S5-C6 -99°; C4-S5-C6-O7 -1°; S5-C6-C8-C9 128°; C6-C8-C9-N10 43°; hydrogen bond N10-H···O7 2.06 Å | 0.00 |
| 2 | C1-C2-C4-S5 110°; C2-C4-S5-C6 -86°; C4-S5-C6-O7 -5°; S5-C6-C8-C9 132°; C6-C8-C9-N10 43°; hydrogen bond N10-H···O7 2.05 Å | 0.12 |
| 3 | C1-C2-C4-S5 4°; C2-C4-S5-C6 -168°; C4-S5-C6-O7 -1°; S5-C6-C8-C9 131°; C6-C8-C9-N10 43°; hydrogen bond N10-H···O7 2.06 Å | 1.99 |

### C=C(C)CSC(=O)CNC(C)=O

| conformer | shape | relative energy (kcal/mol) |
| --- | --- | --- |
| 1 | C1-C2-C4-S5 -115°; C2-C4-S5-C6 -99°; C4-S5-C6-O7 -3°; S5-C6-C8-N9 175°; C6-C8-N9-C10 177° | 0.00 |
| 2 | C1-C2-C4-S5 -110°; C2-C4-S5-C6 86°; C4-S5-C6-O7 6°; S5-C6-C8-N9 -172°; C6-C8-N9-C10 180° | 0.08 |
| 3 | C1-C2-C4-S5 110°; C2-C4-S5-C6 -85°; C4-S5-C6-O7 -6°; S5-C6-C8-N9 175°; C6-C8-N9-C10 178° | 0.11 |
| 4 | C1-C2-C4-S5 114°; C2-C4-S5-C6 99°; C4-S5-C6-O7 2°; S5-C6-C8-N9 -166°; C6-C8-N9-C10 87° | 0.76 |
| 5 | C1-C2-C4-S5 110°; C2-C4-S5-C6 165°; C4-S5-C6-O7 1°; S5-C6-C8-N9 -175°; C6-C8-N9-C10 174° | 0.90 |

### C=C(C)CSC(=O)CP(C)C

| conformer | shape | relative energy (kcal/mol) |
| --- | --- | --- |
| 1 | C1-C2-C4-S5 -109°; C2-C4-S5-C6 84°; C4-S5-C6-O7 8°; S5-C6-C8-P9 103°; C6-C8-P9-C10 58° | 0.00 |
| 2 | C1-C2-C4-S5 115°; C2-C4-S5-C6 101°; C4-S5-C6-O7 -2°; S5-C6-C8-P9 -105°; C6-C8-P9-C10 -58° | 0.59 |
| 3 | C1-C2-C4-S5 115°; C2-C4-S5-C6 115°; C4-S5-C6-O7 0°; S5-C6-C8-P9 110°; C6-C8-P9-C10 -38° | 0.71 |
| 4 | C1-C2-C4-S5 110°; C2-C4-S5-C6 -83°; C4-S5-C6-O7 -7°; S5-C6-C8-P9 -88°; C6-C8-P9-C10 -68° | 1.54 |
| 5 | C1-C2-C4-S5 -2°; C2-C4-S5-C6 176°; C4-S5-C6-O7 2°; S5-C6-C8-P9 104°; C6-C8-P9-C10 60° | 2.66 |